**Computed enthalpies of isomers (gas phase, 298.15 K)**

C12H12BN3O3 (±0.04 eV)

isomer: ΔH relative to the lowest isomer listed (eV)
OB(O)c1cnnc2c1O[C@@H](Cc1cccnc1)C2: 2.924
O=C(Nc1ccccn1)N(B(O)O)c1ccccc1: 0.000

C10H13NO2 (±0.01 eV)

Nc1ccc(C[C@@H](O)[C@H]2CO2)cc1: 0.011
Nc1ccc(C[C@@H](O)[C@@H]2CO2)cc1: 0.000